Reaction enthalpies from bond strengths (computed, gas phase, 298.15 K, bond dissociation enthalpies in kcal/mol, machine-learned potential, ±0.5 kcal/mol)

CC(C)(CO)CBr + O → CC(C)(CO)CO + Br; broken C-Br in CC(C)(CO)CBr 72.6, O-H in O 118.6; formed C-O in CC(C)(CO)CO 95.9, Br-H in Br 87.2; ΔH 191.2 - 183.1 = 8.1 kcal/mol

CS(=O)(=O)c1nc2ccc(S)cc2[nH]1 + ClCl → Cl + O=S(=O)(CCl)c1nc2ccc(S)cc2[nH]1; broken H-C in CS(=O)(=O)c1nc2ccc(S)cc2[nH]1 104.8, Cl-Cl in ClCl 57.8; formed H-Cl in Cl 103.0, C-Cl in O=S(=O)(CCl)c1nc2ccc(S)cc2[nH]1 82.3; ΔH 162.6 - 185.3 = -22.7 kcal/mol